Computed tautomers (isolated molecules, 298.15 K, from a machine-learned potential, ±2 kJ/mol):

{"tautomer_a": "C=C(O)Oc1cnc(C(N)=O)cn1", "tautomer_b": "CC(=O)Oc1cnc(C(N)=O)cn1", "delta_h_a_to_b_kj_per_mol": -88, "delta_g_a_to_b_kj_per_mol": -93}
{"tautomer_a": "C=C(O)Oc1cnc(C(=N)O)cn1", "tautomer_b": "CC(=O)Oc1cnc(C(N)=O)cn1", "delta_h_a_to_b_kj_per_mol": -144, "delta_g_a_to_b_kj_per_mol": -150}
{"tautomer_a": "CC(=O)Oc1cnc(C(=N)O)cn1", "tautomer_b": "CC(=O)Oc1cnc(C(N)=O)cn1", "delta_h_a_to_b_kj_per_mol": -51, "delta_g_a_to_b_kj_per_mol": -53}